Calculated conformers (gas phase, atoms numbered as in the SMILES, hydrogens last, machine-learned potential, ±0.1 kcal/mol):

**CC(C)CC(=O)/C=C(\O)C(F)(F)F**

conformer: shape | ΔE (kcal/mol)
- 1: C1-C2-C4-C5 -67°; C2-C4-C5-O6 -21°; C4-C5-C7-C8 178°; C7-C8-O9-H24 0°; C7-C8-C10-F11 -120°; hydrogen bond O9-H···O6 1.67 Å | 0.00
- 2: C1-C2-C4-C5 176°; C2-C4-C5-O6 108°; C4-C5-C7-C8 178°; C7-C8-O9-H24 0°; C7-C8-C10-F11 -120°; hydrogen bond O9-H···O6 1.66 Å | 0.04
- 3: C1-C2-C4-C5 -62°; C2-C4-C5-O6 -68°; C4-C5-C7-C8 -178°; C7-C8-O9-H24 0°; C7-C8-C10-F11 1°; hydrogen bond O9-H···O6 1.65 Å | 0.30
- 4: C1-C2-C4-C5 -65°; C2-C4-C5-O6 85°; C4-C5-C7-C8 179°; C7-C8-O9-H24 0°; C7-C8-C10-F11 -122°; hydrogen bond O9-H···O6 1.65 Å | 1.08
- 5: C1-C2-C4-C5 63°; C2-C4-C5-O6 0°; C4-C5-C7-C8 -180°; C7-C8-O9-H24 0°; C7-C8-C10-F11 -120°; hydrogen bond O9-H···O6 1.67 Å | 1.49

**CC(C)CC(=O)/C=C(/O)C(F)F**

- 1: C1-C2-C4-C5 -70°; C2-C4-C5-O6 -10°; C4-C5-C7-C8 -176°; C7-C8-O9-H23 -172°; C7-C8-C10-F11 -92° | 0.00
- 2: C1-C2-C4-C5 168°; C2-C4-C5-O6 -12°; C4-C5-C7-C8 174°; C7-C8-O9-H23 172°; C7-C8-C10-F11 -153° | 0.01
- 3: C1-C2-C4-C5 -177°; C2-C4-C5-O6 -108°; C4-C5-C7-C8 179°; C7-C8-O9-H23 172°; C7-C8-C10-F11 -155° | 0.34
- 4: C1-C2-C4-C5 63°; C2-C4-C5-O6 -87°; C4-C5-C7-C8 175°; C7-C8-O9-H23 172°; C7-C8-C10-F11 90° | 1.47

**CC(C)CC(=O)/C=C(\O)C(F)F**

- 1: C1-C2-C4-C5 -68°; C2-C4-C5-O6 -18°; C4-C5-C7-C8 179°; C7-C8-O9-H23 1°; C7-C8-C10-F11 8°; hydrogen bond O9-H···O6 1.67 Å | 0.00
- 2: C1-C2-C4-C5 -176°; C2-C4-C5-O6 -108°; C4-C5-C7-C8 -178°; C7-C8-O9-H23 0°; C7-C8-C10-F11 -111°; hydrogen bond O9-H···O6 1.66 Å | 0.03
- 3: C1-C2-C4-C5 60°; C2-C4-C5-O6 -110°; C4-C5-C7-C8 -178°; C7-C8-O9-H23 -1°; C7-C8-C10-F11 -7°; hydrogen bond O9-H···O6 1.66 Å | 0.08
- 4: C1-C2-C4-C5 63°; C2-C4-C5-O6 -88°; C4-C5-C7-C8 -179°; C7-C8-O9-H23 1°; C7-C8-C10-F11 8°; hydrogen bond O9-H···O6 1.65 Å | 1.06
- 5: C1-C2-C4-C5 67°; C2-C4-C5-O6 21°; C4-C5-C7-C8 -178°; C7-C8-O9-H23 0°; C7-C8-C10-F11 -122°; hydrogen bond O9-H···O6 1.68 Å | 1.30

**CC(C)CC(=O)/C=C(\O)C(N)=O**

- 1: C1-C2-C4-C5 -60°; C2-C4-C5-O6 108°; C4-C5-C7-C8 177°; C7-C8-O9-H23 0°; C7-C8-C10-N11 179°; hydrogen bond O9-H···O6 1.64 Å | 0.00
- 2: C1-C2-C4-C5 -68°; C2-C4-C5-O6 -20°; C4-C5-C7-C8 178°; C7-C8-O9-H23 0°; C7-C8-C10-N11 179°; hydrogen bond O9-H···O6 1.65 Å | 0.02
- 3: C1-C2-C4-C5 64°; C2-C4-C5-O6 65°; C4-C5-C7-C8 180°; C7-C8-O9-H23 0°; C7-C8-C10-N11 -179°; hydrogen bond O9-H···O6 1.63 Å | 0.27
- 4: C1-C2-C4-C5 65°; C2-C4-C5-O6 -85°; C4-C5-C7-C8 -178°; C7-C8-O9-H23 0°; C7-C8-C10-N11 -179°; hydrogen bond O9-H···O6 1.64 Å | 1.06

**CC(C)CC(=O)/C=C(/O)CCO**

- 1: C1-C2-C4-C5 178°; C2-C4-C5-O6 108°; C4-C5-C7-C8 174°; C7-C8-O9-H23 173°; C7-C8-C10-C11 -132°; hydrogen bond O9-H···O12 1.83 Å | 0.00
- 2: C1-C2-C4-C5 -168°; C2-C4-C5-O6 15°; C4-C5-C7-C8 -175°; C7-C8-O9-H23 -174°; C7-C8-C10-C11 138°; hydrogen bond O9-H···O12 1.82 Å | 0.20
- 3: C1-C2-C4-C5 63°; C2-C4-C5-O6 -106°; C4-C5-C7-C8 -180°; C7-C8-O9-H23 173°; C7-C8-C10-C11 -137°; hydrogen bond O9-H···O12 1.82 Å | 0.50
- 4: C1-C2-C4-C5 62°; C2-C4-C5-O6 83°; C4-C5-C7-C8 -167°; C7-C8-O9-H23 4°; C7-C8-C10-C11 -95°; hydrogen bond O12-H···O6 1.93 Å | 1.27

**CC(C)CC(=O)/C=C(\O)CCO**

- 1: C1-C2-C4-C5 170°; C2-C4-C5-O6 -20°; C4-C5-C7-C8 178°; C7-C8-O9-H23 0°; C7-C8-C10-C11 123°; hydrogen bond O9-H···O6 1.62 Å | 0.00
- 2: C1-C2-C4-C5 178°; C2-C4-C5-O6 106°; C4-C5-C7-C8 177°; C7-C8-O9-H23 1°; C7-C8-C10-C11 -125°; hydrogen bond O9-H···O6 1.61 Å | 0.09
- 3: C1-C2-C4-C5 -63°; C2-C4-C5-O6 -64°; C4-C5-C7-C8 -179°; C7-C8-O9-H23 0°; C7-C8-C10-C11 -124°; hydrogen bond O9-H···O6 1.60 Å | 0.09
- 4: C1-C2-C4-C5 67°; C2-C4-C5-O6 22°; C4-C5-C7-C8 -178°; C7-C8-O9-H23 0°; C7-C8-C10-C11 -120°; hydrogen bond O9-H···O6 1.64 Å | 1.52
- 5: C1-C2-C4-C5 -68°; C2-C4-C5-O6 -21°; C4-C5-C7-C8 178°; C7-C8-O9-H23 0°; C7-C8-C10-C11 -113°; hydrogen bond O9-H···O6 1.65 Å | 1.64